A distorted molecule: computed positions (Å) and forces (eV/Å, ±0.009); atoms in the order of the SMILES, hydrogens last

C[Si](C)(C)/C=C/C=N/O

Energy above the relaxed shape: 0.255 eV

22
positions, forces
C 1.145 -0.664 -2.385 -0.390 -0.343 -0.756
Si 0.334 0.473 -1.158 -0.448 -0.281 -0.499
C -1.488 0.672 -1.549 -0.367 -0.814 0.840
C 1.167 2.091 -1.212 0.605 1.199 0.307
C 0.556 -0.226 0.522 -1.350 -0.903 2.057
C -0.500 -0.553 1.362 0.437 0.461 -1.083
C -0.334 -1.095 2.709 1.008 0.304 -1.136
N -1.331 -1.379 3.419 -1.873 0.073 0.083
O -0.969 -1.875 4.642 2.691 0.148 -0.572
H 2.203 -0.797 -2.182 0.128 -0.081 0.140
H 1.074 -0.278 -3.421 -0.052 -0.114 0.503
H 0.655 -1.654 -2.374 0.283 0.342 -0.003
H -2.011 1.323 -0.826 0.252 -0.279 -0.258
H -1.984 -0.329 -1.527 0.265 0.724 -0.014
H -1.637 1.084 -2.530 -0.018 0.204 -0.504
H 2.245 2.001 -0.957 -0.607 0.147 -0.203
H 0.702 2.793 -0.503 0.235 -0.268 -0.029
H 1.063 2.579 -2.184 0.194 -0.168 -0.077
H 1.558 -0.421 0.934 -0.312 0.116 -0.189
H -1.560 -0.408 1.040 0.989 -0.100 0.253
H 0.646 -1.285 3.103 0.630 0.024 0.066
H -1.759 -2.031 5.079 -2.298 -0.388 1.076

Bond to hydrogen, length, relaxed length, force on H away from its neighbour:
C1–H10 1.085 1.092 0.161
C1–H11 1.108 1.090 -0.507
C1–H12 1.105 1.090 -0.432
C3–H13 1.105 1.091 -0.453
C3–H14 1.117 1.090 -0.767
C3–H15 1.074 1.091 0.541
C4–H16 1.111 1.090 -0.647
C4–H17 1.101 1.091 -0.289
C4–H18 1.093 1.091 -0.025
C5–H19 1.101 1.090 -0.375
C6–H20 1.117 1.084 -1.024
C7–H21 1.073 1.088 0.595
O9–H22 0.916 0.959 2.561